Conformers, calculated (gas phase, atoms numbered as in the SMILES, hydrogens last, ±0.1 kcal/mol)

**C=C(CO/C=C\[S@@](C)=O)C(F)F**

conformer: shape | ΔE (kcal/mol)
1: C1-C2-C3-O4 123°; C2-C3-O4-C5 -71°; C3-O4-C5-C6 151°; C5-C6-S7-C8 83°; C1-C2-C10-F11 123° | 0.00
2: C1-C2-C3-O4 4°; C2-C3-O4-C5 179°; C3-O4-C5-C6 167°; C5-C6-S7-C8 85°; C1-C2-C10-F11 -121° | 0.39
3: C1-C2-C3-O4 -122°; C2-C3-O4-C5 -175°; C3-O4-C5-C6 169°; C5-C6-S7-C8 82°; C1-C2-C10-F11 -4° | 0.91
4: C1-C2-C3-O4 132°; C2-C3-O4-C5 -180°; C3-O4-C5-C6 -163°; C5-C6-S7-C8 77°; C1-C2-C10-F11 129° | 1.06

**C=C(CO/C=C/[S@@](C)=O)CC(C)=O**

1: C1-C2-C3-O4 -135°; C2-C3-O4-C5 -177°; C3-O4-C5-C6 -1°; C5-C6-S7-C8 -117°; C1-C2-C10-C11 -122° | 0.00
2: C1-C2-C3-O4 134°; C2-C3-O4-C5 176°; C3-O4-C5-C6 0°; C5-C6-S7-C8 -117°; C1-C2-C10-C11 119° | 0.17
3: C1-C2-C3-O4 120°; C2-C3-O4-C5 86°; C3-O4-C5-C6 -171°; C5-C6-S7-C8 -125°; C1-C2-C10-C11 118° | 0.17
4: C1-C2-C3-O4 -135°; C2-C3-O4-C5 78°; C3-O4-C5-C6 -3°; C5-C6-S7-C8 122°; C1-C2-C10-C11 100° | 0.39
5: C1-C2-C3-O4 -1°; C2-C3-O4-C5 178°; C3-O4-C5-C6 -1°; C5-C6-S7-C8 -118°; C1-C2-C10-C11 -110° | 0.81

**C=C(CO/C=C\[S@@](C)=O)c1ccc(N)cc1**

1: C1-C2-C3-O4 -127°; C2-C3-O4-C5 68°; C3-O4-C5-C6 -163°; C5-C6-S7-C8 82°; C1-C2-C10-C11 -146° | 0.00
2: C1-C2-C3-O4 131°; C2-C3-O4-C5 -58°; C3-O4-C5-C6 164°; C5-C6-S7-C8 82°; C1-C2-C10-C11 -22° | 1.47
3: C1-C2-C3-O4 126°; C2-C3-O4-C5 149°; C3-O4-C5-C6 -174°; C5-C6-S7-C8 71°; C1-C2-C10-C11 -34° | 1.52
4: C1-C2-C3-O4 127°; C2-C3-O4-C5 153°; C3-O4-C5-C6 -176°; C5-C6-S7-C8 73°; C1-C2-C10-C11 147° | 1.60

**C=C(CO/C=C/S)C1CCC1**

1: C1-C2-C3-O4 124°; C2-C3-O4-C5 177°; C3-O4-C5-C6 0°; C5-C6-S7-H18 -114°; C1-C2-C8-C9 119° | 0.00
2: C1-C2-C3-O4 6°; C2-C3-O4-C5 81°; C3-O4-C5-C6 -5°; C5-C6-S7-H18 115°; C1-C2-C8-C9 -9° | 0.63
3: C1-C2-C3-O4 126°; C2-C3-O4-C5 177°; C3-O4-C5-C6 1°; C5-C6-S7-H18 5°; C1-C2-C8-C9 13° | 2.00
4: C1-C2-C3-O4 139°; C2-C3-O4-C5 -75°; C3-O4-C5-C6 2°; C5-C6-S7-H18 8°; C1-C2-C8-C9 0° | 2.40
5: C1-C2-C3-O4 125°; C2-C3-O4-C5 179°; C3-O4-C5-C6 0°; C5-C6-S7-H18 10°; C1-C2-C8-C9 -3° | 2.57

**C=C(CO/C=C\S)C1CCC1**

1: C1-C2-C3-O4 133°; C2-C3-O4-C5 -64°; C3-O4-C5-C6 155°; C5-C6-S7-H18 3°; C1-C2-C8-C9 122° | 0.00
2: C1-C2-C3-O4 4°; C2-C3-O4-C5 79°; C3-O4-C5-C6 -163°; C5-C6-S7-H18 -1°; C1-C2-C8-C9 -9° | 0.75
3: C1-C2-C3-O4 126°; C2-C3-O4-C5 -70°; C3-O4-C5-C6 167°; C5-C6-S7-H18 4°; C1-C2-C8-C9 151° | 0.85
4: C1-C2-C3-O4 127°; C2-C3-O4-C5 173°; C3-O4-C5-C6 -174°; C5-C6-S7-H18 -4°; C1-C2-C8-C9 121° | 1.13